Distorted molecules: calculated positions (Å) and forces (eV/Å, ±0.009); atoms in the order of the SMILES, hydrogens last

C/C(C#N)=C\S(C)(=O)=O:

Energy above the relaxed shape: 2.506 eV

C1: at (-1.006, -1.095, 1.384); force (-0.014, 0.014, -0.007)
C2: at (-0.469, -1.251, -0.006); force (-0.073, 0.042, 0.128)
C3: at (-0.334, -2.617, -0.451); force (0.026, 0.110, -0.015)
N4: at (-0.229, -3.725, -0.772); force (0.000, -0.030, 0.001)
C5: at (-0.092, -0.308, -0.882); force (0.103, 0.065, -0.513)
S6: at (-0.164, 1.440, -0.652); force (-1.043, 2.135, -5.778)
C7: at (1.488, 1.835, -0.176); force (0.245, 0.252, -0.319)
O8: at (-1.030, 1.764, 0.442); force (-0.370, 0.281, 0.179)
O9: at (-0.470, 2.158, -2.340); force (1.339, -2.863, 6.401)
H10: at (-0.384, -1.668, 2.072); force (-0.001, 0.014, -0.005)
H11: at (-2.009, -1.519, 1.428); force (-0.010, 0.003, 0.003)
H12: at (-1.047, -0.056, 1.684); force (-0.003, -0.018, 0.020)
H13: at (0.280, -0.579, -1.861); force (-0.013, 0.067, -0.022)
H14: at (2.172, 1.509, -0.955); force (-0.028, 0.024, -0.020)
H15: at (1.516, 2.919, -0.076); force (-0.011, -0.014, -0.046)
H16: at (1.708, 1.358, 0.775); force (-0.150, -0.077, -0.003)

COC(=O)[C@@H](C#N)CN(C)C:

Energy above the relaxed shape: 0.591 eV

C1: at (2.614, -0.951, -1.581); force (0.051, -0.007, -0.014)
O2: at (1.926, -0.716, -0.346); force (-0.021, 0.010, 0.030)
C3: at (0.777, -1.377, -0.222); force (0.012, -0.053, -0.089)
O4: at (0.329, -2.147, -1.029); force (0.016, 0.042, 0.050)
C5: at (0.076, -1.020, 1.081); force (0.001, 0.004, 0.006)
C6: at (0.914, -1.310, 2.243); force (5.058, -1.647, 7.284)
N7: at (1.627, -1.540, 3.270); force (-5.060, 1.636, -7.280)
C8: at (-0.311, 0.468, 1.070); force (-0.018, 0.053, 0.044)
N9: at (-0.925, 0.832, -0.188); force (-0.013, 0.011, -0.025)
C10: at (-2.235, 0.223, -0.353); force (-0.006, 0.003, 0.004)
C11: at (-1.027, 2.279, -0.290); force (-0.010, -0.013, 0.018)
H12: at (2.856, -2.006, -1.681); force (-0.006, 0.010, 0.003)
H13: at (3.517, -0.353, -1.527); force (-0.020, -0.013, 0.001)
H14: at (1.992, -0.641, -2.416); force (-0.011, 0.003, -0.006)
H15: at (-0.809, -1.651, 1.137); force (-0.019, -0.022, 0.006)
H16: at (0.597, 1.056, 1.193); force (0.010, -0.004, -0.003)
H17: at (-0.963, 0.667, 1.935); force (0.015, -0.006, -0.017)
H18: at (-2.151, -0.860, -0.402); force (0.006, -0.005, 0.000)
H19: at (-2.668, 0.562, -1.292); force (0.002, -0.006, 0.005)
H20: at (-2.921, 0.493, 0.464); force (0.001, -0.004, -0.004)
H21: at (-0.038, 2.724, -0.205); force (0.014, 0.000, 0.002)
H22: at (-1.672, 2.707, 0.491); force (0.004, 0.003, 0.002)
H23: at (-1.443, 2.543, -1.259); force (-0.006, 0.003, -0.016)

NCc1cccc(/C=C\C2CCC2)c1:

Energy above the relaxed shape: 2.354 eV

N1: at (-4.223, 2.772, 1.343); force (-2.505, 1.353, -0.770)
C2: at (-2.865, 2.989, 1.437); force (3.413, 1.418, -0.165)
C3: at (-2.039, 2.126, 0.521); force (0.400, -2.908, 2.625)
C4: at (-1.679, 2.405, -0.740); force (0.356, 2.055, -2.970)
C5: at (-0.928, 1.574, -1.577); force (-0.033, -1.918, 2.545)
C6: at (-0.515, 0.333, -1.041); force (1.125, -0.636, -1.698)
C7: at (-0.791, -0.021, 0.281); force (-1.135, -0.879, 0.625)
C8: at (-0.404, -1.387, 0.876); force (-1.905, 3.087, -0.097)
C9: at (0.755, -1.956, 0.705); force (1.828, -2.746, -0.682)
C10: at (1.893, -1.608, -0.191); force (-0.159, 4.714, 3.025)
C11: at (3.323, -1.956, 0.361); force (-0.834, 1.165, -2.602)
C12: at (3.817, -2.066, -1.143); force (-5.303, -10.911, 4.298)
C13: at (2.215, -2.257, -1.420); force (1.831, -2.586, -4.724)
C14: at (-1.624, 0.845, 1.029); force (0.732, 0.039, 0.659)
H15: at (-4.396, 1.847, 1.541); force (-0.657, -2.544, 1.017)
H16: at (-4.501, 2.803, 0.373); force (-0.127, 0.514, -0.249)
H17: at (-2.491, 2.785, 2.458); force (-0.379, 0.358, -0.356)
H18: at (-2.639, 4.053, 1.179); force (-0.126, -0.627, 0.408)
H19: at (-1.953, 3.378, -1.177); force (-0.014, -0.314, 0.328)
H20: at (-0.628, 1.838, -2.542); force (0.143, 0.496, -1.266)
H21: at (0.074, -0.417, -1.689); force (-1.035, 1.416, 1.012)
H22: at (-1.138, -1.772, 1.578); force (0.199, -0.109, -0.080)
H23: at (0.948, -2.932, 1.184); force (-0.375, 0.432, 0.065)
H24: at (1.819, -0.451, -0.369); force (0.433, -1.868, 0.323)
H25: at (3.823, -1.209, 0.883); force (0.681, 1.198, 1.321)
H26: at (3.298, -2.861, 0.871); force (0.123, -1.656, 0.825)
H27: at (4.459, -2.993, -1.306); force (-0.712, 1.460, -0.179)
H28: at (4.173, -1.272, -1.419); force (3.722, 8.356, -3.371)
H29: at (1.924, -1.913, -2.452); force (-0.285, 0.245, 1.197)
H30: at (1.898, -3.339, -1.437); force (0.698, 0.808, 0.271)
H31: at (-1.799, 0.539, 2.106); force (-0.104, 0.588, -1.336)

CSC[C@@](N)(O)[SiH3]:

Energy above the relaxed shape: 3.588 eV

C1: at (-2.482, -0.753, 1.018); force (0.695, -1.202, 2.762)
S2: at (-0.805, -0.313, 1.890); force (-1.846, 0.581, -0.986)
C3: at (-0.241, 0.883, 0.642); force (-9.720, -18.436, -9.502)
C4: at (0.854, -0.059, -0.295); force (-1.047, 5.920, 2.579)
N5: at (1.977, -0.183, 0.595); force (-0.302, 0.805, -0.989)
O6: at (0.267, -1.142, -0.754); force (-1.112, -3.878, 0.822)
Si7: at (1.323, 0.898, -1.796); force (0.694, 2.408, -0.751)
H8: at (-2.243, -1.376, 0.130); force (-0.487, 0.693, 0.639)
H9: at (-2.941, -1.371, 1.902); force (0.515, 0.865, -2.031)
H10: at (-3.111, 0.143, 0.873); force (0.636, -0.467, -0.160)
H11: at (-1.142, 1.122, -0.039); force (1.419, -0.239, 1.191)
H12: at (0.147, 1.558, 0.903); force (9.636, 16.749, 7.073)
H13: at (2.545, -0.719, 0.011); force (2.113, -1.308, -0.076)
H14: at (1.822, -0.617, 1.482); force (-0.392, -0.472, 0.307)
H15: at (0.142, -1.619, 0.104); force (-0.579, -0.456, -0.947)
H16: at (1.650, 2.386, -1.471); force (-0.108, -1.221, -0.072)
H17: at (2.495, 0.272, -2.446); force (-0.008, -0.033, 0.059)
H18: at (0.229, 1.019, -2.779); force (-0.110, -0.312, 0.082)